Reaction enthalpies from bond strengths, computed (isolated molecules, 298.15 K, bond dissociation enthalpies in kJ/mol, ±2 kJ/mol):

C#Cc1cncc(C(=O)O)c1 + chloromethane (CCl) → methane (C) + C#Cc1cc(C(=O)O)cnc1Cl
Broken: H-C in C#Cc1cncc(C(=O)O)c1 454, C-Cl in chloromethane (CCl) 350
Formed: H-C in methane (C) 438, C-Cl in C#Cc1cc(C(=O)O)cnc1Cl 388
ΔH = 804 - 826 = -22 kJ/mol

C#Cc1cncc(C(N)=O)c1 + methane (C) → C#Cc1cncc(C(=O)NC)c1 + hydrogen ([H][H])
Broken: N-H in C#Cc1cncc(C(N)=O)c1 465, C-H in methane (C) 438
Formed: N-C in C#Cc1cncc(C(=O)NC)c1 394, H-H in hydrogen ([H][H]) 435
ΔH = 903 - 829 = 74 kJ/mol

C#Cc1cncc(C)c1 + hydrogen bromide (Br) → C#Cc1cncc(Br)c1 + methane (C)
Broken: C-C in C#Cc1cncc(C)c1 436, Br-H in hydrogen bromide (Br) 365
Formed: C-Br in C#Cc1cncc(Br)c1 341, C-H in methane (C) 438
ΔH = 801 - 779 = 22 kJ/mol

C#Cc1cncc(CC)c1 + hydrogen ([H][H]) → acetylene (C#C) + 3-ethylpyridine (CCc1cccnc1)
Broken: C-C in C#Cc1cncc(CC)c1 585, H-H in hydrogen ([H][H]) 435
Formed: C-H in acetylene (C#C) 557, C-H in 3-ethylpyridine (CCc1cccnc1) 472
ΔH = 1020 - 1029 = -9 kJ/mol

C#Cc1cncc(CO)c1 + methane (C) → ethanol (CCO) + 3-ethynylpyridine (C#Cc1cccnc1)
Broken: C-C in C#Cc1cncc(CO)c1 417, C-H in methane (C) 438
Formed: C-C in ethanol (CCO) 364, C-H in 3-ethynylpyridine (C#Cc1cccnc1) 474
ΔH = 855 - 838 = 17 kJ/mol

C#Cc1cncc(OC(C)=O)c1 + hydrogen sulfide (S) → CC(=O)OS + 3-ethynylpyridine (C#Cc1cccnc1)
Broken: O-C in C#Cc1cncc(OC(C)=O)c1 415, S-H in hydrogen sulfide (S) 380
Formed: O-S in CC(=O)OS 255, C-H in 3-ethynylpyridine (C#Cc1cccnc1) 474
ΔH = 795 - 729 = 66 kJ/mol

C#Cc1cncc(S(C)(=O)=O)c1 + chloromethane (CCl) → Cc1cncc(S(C)(=O)=O)c1 + chloroacetylene (C#CCl)
Broken: C-C in C#Cc1cncc(S(C)(=O)=O)c1 585, C-Cl in chloromethane (CCl) 350
Formed: C-C in Cc1cncc(S(C)(=O)=O)c1 439, C-Cl in chloroacetylene (C#CCl) 459
ΔH = 935 - 898 = 37 kJ/mol